Bond dissociation enthalpy by substituent, computed (gas phase, 298.15 K, from a machine-learned potential, ±0.5 kcal/mol)

substituent: molecule | product | bond dissociation enthalpy (kcal/mol)
methylthio: CS[SiH2]CNC(C)=O | CS[SiH]CNC(C)=O + [H] | 90.1
mercapto: CC(=O)NC[SiH2]S | CC(=O)NC[SiH]S + [H] | 90.2
vinyl: C=C[SiH2]CNC(C)=O | C=C[SiH]CNC(C)=O + [H] | 91.5
H: CC(=O)NC[SiH3] | CC(=O)NC[SiH2] + [H] | 92.2
hydroxymethyl: CC(=O)NC[SiH2]CO | CC(=O)NC[SiH]CO + [H] | 92.5
2-hydroxyethyl: CC(=O)NC[SiH2]CCO | CC(=O)NC[SiH]CCO + [H] | 93.1
methoxymethyl: COC[SiH2]CNC(C)=O | COC[SiH]CNC(C)=O + [H] | 93.4
acetoxy: CC(=O)NC[SiH2]OC(C)=O | CC(=O)NC[SiH]OC(C)=O + [H] | 94.6